Enthalpies of homolysis (computed, gas phase, 298.15 K, from a machine-learned potential, ±0.03 eV)

O=C(CC(F)(F)F)c1cccc(O)c1:

{"bond": "C-C", "radicals_formed": "O=[C]c1cccc(O)c1 + [CH2]C(F)(F)F", "enthalpy_of_homolysis_ev": 3.628}
{"bond": "C-C", "radicals_formed": "[CH2]C(=O)c1cccc(O)c1 + F[C](F)F", "enthalpy_of_homolysis_ev": 3.976}
{"bond": "C-F", "radicals_formed": "O=C(C[C](F)F)c1cccc(O)c1 + [F]", "enthalpy_of_homolysis_ev": 5.483}
{"bond": "C-C", "radicals_formed": "O=[C]CC(F)(F)F + Oc1c[c]ccc1", "enthalpy_of_homolysis_ev": 4.281}
{"bond": "C-O", "radicals_formed": "O=C(CC(F)(F)F)c1c[c]ccc1 + [OH]", "enthalpy_of_homolysis_ev": 4.869}
{"bond": "C-H", "radicals_formed": "O=C([CH]C(F)(F)F)c1cccc(O)c1 + [H]", "enthalpy_of_homolysis_ev": 4.268}
{"bond": "C-H", "radicals_formed": "O=C(CC(F)(F)F)c1[c]ccc(O)c1 + [H]", "enthalpy_of_homolysis_ev": 4.891}
{"bond": "C-H", "radicals_formed": "O=C(CC(F)(F)F)c1c[c]cc(O)c1 + [H]", "enthalpy_of_homolysis_ev": 4.909}
{"bond": "C-H", "radicals_formed": "O=C(CC(F)(F)F)c1cc[c]c(O)c1 + [H]", "enthalpy_of_homolysis_ev": 4.955}
{"bond": "O-H", "radicals_formed": "[O]c1cccc(C(=O)CC(F)(F)F)c1 + [H]", "enthalpy_of_homolysis_ev": 3.883}
{"bond": "C-H", "radicals_formed": "O=C(CC(F)(F)F)c1[c]c(O)ccc1 + [H]", "enthalpy_of_homolysis_ev": 4.918}

O=C(CC(F)(F)F)c1cccc(S)c1:

{"bond": "C-C", "radicals_formed": "O=[C]c1cccc(S)c1 + [CH2]C(F)(F)F", "enthalpy_of_homolysis_ev": 3.616}
{"bond": "C-C", "radicals_formed": "[CH2]C(=O)c1cccc(S)c1 + F[C](F)F", "enthalpy_of_homolysis_ev": 3.969}
{"bond": "C-F", "radicals_formed": "O=C(C[C](F)F)c1cccc(S)c1 + [F]", "enthalpy_of_homolysis_ev": 5.487}
{"bond": "C-C", "radicals_formed": "O=[C]CC(F)(F)F + Sc1c[c]ccc1", "enthalpy_of_homolysis_ev": 4.251}
{"bond": "C-S", "radicals_formed": "O=C(CC(F)(F)F)c1c[c]ccc1 + [SH]", "enthalpy_of_homolysis_ev": 3.811}
{"bond": "C-H", "radicals_formed": "O=C([CH]C(F)(F)F)c1cccc(S)c1 + [H]", "enthalpy_of_homolysis_ev": 4.266}
{"bond": "C-H", "radicals_formed": "O=C(CC(F)(F)F)c1[c]ccc(S)c1 + [H]", "enthalpy_of_homolysis_ev": 4.875}
{"bond": "C-H", "radicals_formed": "O=C(CC(F)(F)F)c1c[c]cc(S)c1 + [H]", "enthalpy_of_homolysis_ev": 4.908}
{"bond": "C-H", "radicals_formed": "O=C(CC(F)(F)F)c1cc[c]c(S)c1 + [H]", "enthalpy_of_homolysis_ev": 4.930}
{"bond": "S-H", "radicals_formed": "O=C(CC(F)(F)F)c1cccc([S])c1 + [H]", "enthalpy_of_homolysis_ev": 3.524}
{"bond": "C-H", "radicals_formed": "O=C(CC(F)(F)F)c1[c]c(S)ccc1 + [H]", "enthalpy_of_homolysis_ev": 4.874}